**Geometry (computed, gas phase, Å, at the energy minimum)**

22
C7H12O2S
C -1.3960 1.0617 0.6738
H -1.5903 -4.6063 0.2655
H -1.5634 1.2959 -0.3790
H 4.3517 2.6174 -0.7359
H 2.8658 2.6836 -1.6948
C -1.4418 -3.6302 -0.1711
H 3.4442 1.1263 -1.0462
H 0.6223 2.0418 -0.8376
H -1.4848 -3.5481 -1.2481
H 0.2639 1.2965 2.1181
O -1.4008 -1.0334 -1.2770
O -1.6714 -0.3185 0.9203
H -2.1309 1.5993 1.2702
C 3.3587 2.1930 -0.8584
S 2.4630 2.5113 0.6730
H 0.0797 -0.9322 0.0393
C -0.9841 -1.1854 0.0530
H -1.1403 -2.6550 1.6691
C -1.2003 -2.5679 0.5924
C -0.0072 1.4371 1.0778
H -2.3207 -1.3135 -1.3146
C 0.8828 1.9266 0.2102

Structure: C=C[C@@H](O)OC/C=C/SC

31
C11H17N3
H 0.3989 -0.9604 1.4396
H -2.9260 -3.9436 0.0004
C -0.5784 1.1598 0.0794
H 2.5785 3.2111 1.1637
H 4.3533 0.9484 1.6665
H -0.9518 -2.6341 0.5903
H 3.4512 1.6705 2.8194
C 2.9075 2.1956 0.9422
C -2.3961 -0.4788 -1.5925
C 1.9834 0.0343 0.3946
H -1.3220 1.6296 -0.5587
N -0.2996 -0.1888 -0.4089
H -2.2326 0.4757 -2.0724
C 0.7291 -0.8175 0.3997
H 0.9621 -1.7933 -0.0249
C 0.6869 1.9903 0.0759
H -4.2365 -0.8233 -2.6161
C -2.7859 -2.9711 -0.4511
C -1.4445 -0.9662 -0.6847
H 2.3810 0.0823 -0.6332
C -1.6562 -2.2256 -0.1180
H 2.7311 -0.4419 1.0287
C -3.5223 -1.2203 -1.9083
N 1.7050 1.3660 0.9068
C -3.7276 -2.4758 -1.3393
H 3.3984 2.2135 -0.0423
H -0.9808 1.1202 1.1020
H 1.0341 2.1078 -0.9638
H 0.4700 2.9813 0.4769
N 3.8929 1.8098 1.9204
H -4.6030 -3.0559 -1.5923

Structure: NCN1CCN(c2ccccc2)CC1

22
C10H7ClN2O2
H 4.8614 -1.1585 -0.5533
H -2.7647 -0.1106 -1.6059
O -0.2304 0.7819 1.6469
H -5.2213 1.4946 1.1572
C 3.8091 -0.9230 -0.5094
H 1.6701 1.6881 -0.0892
H 0.7749 -2.4475 -0.7251
Cl 3.3911 -3.5581 -0.9204
C 1.1017 -0.3534 -0.4035
N -4.3502 1.1753 0.7763
C 3.3702 0.3806 -0.3044
C -2.2673 0.6516 0.4447
C 2.8668 -1.9300 -0.6604
N -4.3364 0.6541 -0.4695
O -0.2655 -0.1126 -0.4369
C 1.5058 -1.6624 -0.6074
H -2.9780 1.5775 2.3533
C -3.1432 1.1961 1.3620
C -0.8354 0.4716 0.6568
C 2.0149 0.6791 -0.2520
C -3.0686 0.3333 -0.6747
H 4.0951 1.1725 -0.1851

Structure: O=C(Oc1cccc(Cl)c1)c1cn[nH]c1

17
C4H8N2O3
C -0.1428 0.9981 1.9606
H 0.1280 1.9647 2.4169
H -1.2976 -1.3760 -1.1812
H 0.9386 1.3515 0.1730
H 0.0787 -1.4888 0.8994
H 1.5272 -0.6081 -1.4798
O -1.2570 1.7388 -1.1187
C 0.2959 -0.7304 0.1462
O -1.1019 0.3808 2.3590
C 0.7706 0.5228 0.8668
H -1.8302 -0.2539 0.1210
N -0.9138 0.6357 -1.5195
C -1.0435 -0.5088 -0.5799
H 1.1345 -2.1290 -1.0803
H 1.7435 0.3142 1.3191
O -0.4040 0.4147 -2.6109
N 1.3738 -1.2263 -0.6918

Structure: N[C@@H](CC=O)C[N+](=O)[O-]

11
C2H6N2O
H 0.5765 -0.7229 -1.1055
C -1.1584 -1.0183 -0.4793
H 0.5435 1.5851 -0.7165
H 1.8594 1.0991 0.1096
N 0.9552 0.7985 -0.2296
H -0.1545 1.2583 1.5364
H 0.6612 -0.3036 1.5076
H -2.0794 -1.5256 -0.7397
C 0.0936 0.4074 0.9024
O -0.1458 -1.3659 -1.2881
N -1.1513 -0.2122 0.5028

Structure: NC/N=C\O

17
C6H9NO
H 0.1283 1.8459 -2.9212
H -1.0563 -1.3617 3.4218
C -0.6467 -0.3094 1.6278
H 0.0523 -0.0073 3.6121
H -0.4219 0.2343 -3.4245
H -1.9012 0.9738 -1.0445
O -1.7586 0.1296 1.4204
C -0.2151 -0.8454 2.9701
H 1.9686 0.8204 -1.6417
H 1.4191 -0.7952 -2.1500
C -0.8921 0.7113 -1.3098
H 1.2208 -0.7096 0.8770
C 1.0984 0.1785 -1.7796
C -0.0753 0.8311 -2.5816
H 0.6366 -1.5194 2.9033
N 0.3201 -0.3274 0.6540
C 0.1230 0.1505 -0.6337

Structure: CC(=O)NC1=CCC1